Geometry (computed, isolated molecules, Å, at the energy minimum):

C=C/C(O)=C\C(=O)CO, C6H8O3

Rotational constants (GHz): 3.984, 0.813, 0.679

17
C=C/C(O)=C\C(=O)CO
C 1.6853 -1.8665 -1.8749
C 0.8899 -1.2682 -0.9811
C 0.2017 -0.0025 -1.2217
O 0.1748 0.4856 -2.4826
C -0.4135 0.7375 -0.2713
C -0.4865 0.4253 1.1512
O 0.0214 -0.5357 1.7111
C -1.2800 1.4091 1.9893
O -1.3021 1.0251 3.3307
H 1.9189 -1.4454 -2.8451
H 2.1603 -2.8066 -1.6407
H 0.7340 -1.6985 -0.0044
H 0.4989 -0.1852 -3.0884
H -0.9009 1.6476 -0.5956
H -0.8265 2.3994 1.8729
H -2.2955 1.4680 1.5836
H -0.7802 0.2109 3.3669

O=C(O)[C@@H]1CC[C@@H](/C(=N/O)B(O)O)C1, C7H12BNO5

Rotational constants (GHz): 1.216, 0.390, 0.322

26
O=C(O)[C@@H]1CC[C@@H](/C(=N/O)B(O)O)C1
O 0.5679 1.1989 -3.1410
C 0.4888 0.0206 -2.9072
O 1.3304 -0.8789 -3.4636
C -0.4735 -0.6436 -1.9578
C -1.7118 0.2301 -1.6654
C -1.7454 0.4119 -0.1438
C -0.2730 0.3491 0.2464
C 0.0481 0.2040 1.7108
N -0.9596 -0.0273 2.4705
O -0.5961 -0.1831 3.8294
B 1.5634 0.3513 2.1729
O 1.9961 0.2009 3.4447
O 2.4512 0.6584 1.1889
C 0.2297 -0.8355 -0.5895
H 1.9441 -0.3695 -4.0077
H -0.7305 -1.6113 -2.3832
H -1.5852 1.1932 -2.1570
H -2.6226 -0.2250 -2.0489
H -2.2270 1.3384 0.1626
H -2.2782 -0.4098 0.3357
H 0.2332 1.2489 -0.1166
H -1.4441 -0.3273 4.2530
H 1.2581 0.0003 4.0297
H 3.3415 0.7500 1.5367
H -0.1194 -1.7630 -0.1323
H 1.3139 -0.8815 -0.6670